# Effects of one substituent, calculated (gas phase, 298.15 K, ±2 kJ/mol)

## Bond dissociation enthalpy

{"substituent": "tert-butyl", "molecule": "CC(C)(C)c1ccnc(N)n1", "product": "CC(C)(C)c1[c]cnc(N)n1 + [H]", "bond_dissociation_enthalpy_kj_per_mol": 479.5}
{"substituent": "vinyl", "molecule": "C=Cc1ccnc(N)n1", "product": "C=Cc1[c]cnc(N)n1 + [H]", "bond_dissociation_enthalpy_kj_per_mol": 483.3}
{"substituent": "cyclopropyl", "molecule": "Nc1nccc(C2CC2)n1", "product": "Nc1nc[c]c(C2CC2)n1 + [H]", "bond_dissociation_enthalpy_kj_per_mol": 483.9}
{"substituent": "amino", "molecule": "Nc1ccnc(N)n1", "product": "Nc1[c]cnc(N)n1 + [H]", "bond_dissociation_enthalpy_kj_per_mol": 483.9}
{"substituent": "H", "molecule": "Nc1ncccn1", "product": "Nc1nc[c]cn1 + [H]", "bond_dissociation_enthalpy_kj_per_mol": 484.5}
{"substituent": "ethynyl", "molecule": "C#Cc1ccnc(N)n1", "product": "C#Cc1[c]cnc(N)n1 + [H]", "bond_dissociation_enthalpy_kj_per_mol": 487.6}
{"substituent": "methoxy", "molecule": "COc1ccnc(N)n1", "product": "COc1[c]cnc(N)n1 + [H]", "bond_dissociation_enthalpy_kj_per_mol": 490.6}
{"substituent": "cyano", "molecule": "N#Cc1ccnc(N)n1", "product": "N#Cc1[c]cnc(N)n1 + [H]", "bond_dissociation_enthalpy_kj_per_mol": 490.8}
{"substituent": "hydroxy", "molecule": "Nc1nccc(O)n1", "product": "Nc1nc[c]c(O)n1 + [H]", "bond_dissociation_enthalpy_kj_per_mol": 491.6}
{"substituent": "fluoro", "molecule": "Nc1nccc(F)n1", "product": "Nc1nc[c]c(F)n1 + [H]", "bond_dissociation_enthalpy_kj_per_mol": 493.0}
{"substituent": "trifluoromethoxy", "molecule": "Nc1nccc(OC(F)(F)F)n1", "product": "Nc1nc[c]c(OC(F)(F)F)n1 + [H]", "bond_dissociation_enthalpy_kj_per_mol": 493.8}
{"substituent": "carbamoyl", "molecule": "NC(=O)c1ccnc(N)n1", "product": "NC(=O)c1[c]cnc(N)n1 + [H]", "bond_dissociation_enthalpy_kj_per_mol": 493.9}

{"substituent": "dimethylamino", "molecule": "CC(C)CNC(=O)OCN(C)C", "product": "[CH2]C(C)C + CN(C)COC([NH])=O", "bond_dissociation_enthalpy_kj_per_mol": 401.3}
{"substituent": "isopropyl", "molecule": "CC(C)CNC(=O)OCC(C)C", "product": "[CH2]C(C)C + CC(C)COC([NH])=O", "bond_dissociation_enthalpy_kj_per_mol": 405.4}
{"substituent": "H", "molecule": "COC(=O)NCC(C)C", "product": "COC([NH])=O + [CH2]C(C)C", "bond_dissociation_enthalpy_kj_per_mol": 405.6}
{"substituent": "vinyl", "molecule": "C=CCOC(=O)NCC(C)C", "product": "C=CCOC([NH])=O + [CH2]C(C)C", "bond_dissociation_enthalpy_kj_per_mol": 406.0}
{"substituent": "cyclopropyl", "molecule": "CC(C)CNC(=O)OCC1CC1", "product": "[CH2]C(C)C + [NH]C(=O)OCC1CC1", "bond_dissociation_enthalpy_kj_per_mol": 406.1}
{"substituent": "phenyl", "molecule": "CC(C)CNC(=O)OCc1ccccc1", "product": "[CH2]C(C)C + [NH]C(=O)OCc1ccccc1", "bond_dissociation_enthalpy_kj_per_mol": 407.4}
{"substituent": "hydroxymethyl", "molecule": "CC(C)CNC(=O)OCCO", "product": "[CH2]C(C)C + [NH]C(=O)OCCO", "bond_dissociation_enthalpy_kj_per_mol": 410.1}
{"substituent": "formyl", "molecule": "CC(C)CNC(=O)OCC=O", "product": "[CH2]C(C)C + [NH]C(=O)OCC=O", "bond_dissociation_enthalpy_kj_per_mol": 410.7}
{"substituent": "carboxy", "molecule": "CC(C)CNC(=O)OCC(=O)O", "product": "[CH2]C(C)C + [NH]C(=O)OCC(=O)O", "bond_dissociation_enthalpy_kj_per_mol": 410.7}
{"substituent": "acetoxy", "molecule": "CC(=O)OCOC(=O)NCC(C)C", "product": "CC(=O)OCOC([NH])=O + [CH2]C(C)C", "bond_dissociation_enthalpy_kj_per_mol": 413.0}
{"substituent": "fluoro", "molecule": "CC(C)CNC(=O)OCF", "product": "[CH2]C(C)C + [NH]C(=O)OCF", "bond_dissociation_enthalpy_kj_per_mol": 413.5}
{"substituent": "bromo", "molecule": "CC(C)CNC(=O)OCBr", "product": "[CH2]C(C)C + [NH]C(=O)OCBr", "bond_dissociation_enthalpy_kj_per_mol": 414.5}

## Proton affinity

{"substituent": "4-(trifluoromethyl)phenyl", "molecule": "NC(O)(Cc1ccc(C(F)(F)F)cc1)C1CC1", "product": "[NH3+]C(O)(Cc1ccc(C(F)(F)F)cc1)C1CC1", "proton_affinity_kj_per_mol": 917.7}
{"substituent": "H", "molecule": "CC(N)(O)C1CC1", "product": "CC([NH3+])(O)C1CC1", "proton_affinity_kj_per_mol": 922.9}
{"substituent": "silyl", "molecule": "NC(O)(C[SiH3])C1CC1", "product": "[NH3+]C(O)(C[SiH3])C1CC1", "proton_affinity_kj_per_mol": 926.9}
{"substituent": "methyl", "molecule": "CCC(N)(O)C1CC1", "product": "CCC([NH3+])(O)C1CC1", "proton_affinity_kj_per_mol": 927.8}
{"substituent": "4-fluorophenyl", "molecule": "NC(O)(Cc1ccc(F)cc1)C1CC1", "product": "[NH3+]C(O)(Cc1ccc(F)cc1)C1CC1", "proton_affinity_kj_per_mol": 928.0}
{"substituent": "isopropenyl", "molecule": "C=C(C)CC(N)(O)C1CC1", "product": "C=C(C)CC([NH3+])(O)C1CC1", "proton_affinity_kj_per_mol": 932.6}
{"substituent": "propynyl", "molecule": "CC#CCC(N)(O)C1CC1", "product": "CC#CCC([NH3+])(O)C1CC1", "proton_affinity_kj_per_mol": 941.4}